Computed heats of reaction (gas phase, 298.15 K, machine-learned potential, ±0.03 eV)

reaction: heat of reaction (eV)
NCc1ccnc(F)n1 + O[N+](=O)[O-] → NCc1nc(F)ncc1[N+](=O)[O-] + O: -1.011
NCc1ccnc(F)n1 + ClCl → NC(Cl)c1ccnc(F)n1 + Cl: -1.434
NCc1ccnc(F)n1 + O[N+](=O)[O-] → NCc1cc([N+](=O)[O-])nc(F)n1 + O: -1.100
NCc1ccnc(F)n1 + ClCl → NCc1nc(F)ncc1Cl + Cl: -1.159
NCc1ccnc(F)n1 + ClCl → NCc1cc(Cl)nc(F)n1 + Cl: -1.309
NCc1ccnc(N)n1 + ClCl → NCc1nc(N)ncc1Cl + Cl: -1.205
NCc1ccnc(N)n1 + ClCl → Nc1nccc(C(N)Cl)n1 + Cl: -1.482
NCc1ccnc(N)n1 + ClCl → NCc1cc(Cl)nc(N)n1 + Cl: -1.369
NCc1ccnc(N)n1 + O[N+](=O)[O-] → NCc1nc(N)ncc1[N+](=O)[O-] + O: -1.181
NCc1ccnc(N)n1 + O[N+](=O)[O-] → NCc1cc([N+](=O)[O-])nc(N)n1 + O: -1.215
NCc1nccc(-c2ccccc2)n1 + O[N+](=O)[O-] → NCc1nc(-c2ccccc2)cc([N+](=O)[O-])n1 + O: -1.201
NCc1nccc(-c2ccccc2)n1 + ClCl → NC(Cl)c1nccc(-c2ccccc2)n1 + Cl: -1.487
NCc1nccc(-c2ccccc2)n1 + O[N+](=O)[O-] → NCc1ncc([N+](=O)[O-])c(-c2ccccc2)n1 + O: -0.960
NCc1nccc(-c2ccccc2)n1 + ClCl → NCc1ncc(Cl)c(-c2ccccc2)n1 + Cl: -1.096
NCc1nccc(-c2ccccc2)n1 + ClCl → NCc1nccc(-c2ccc(Cl)cc2)n1 + Cl: -1.272
NCc1nccc(-c2ccccc2)n1 + C → CN + Cc1nccc(-c2ccccc2)n1: 0.185
NCc1nccc(C(=O)O)n1 + O[N+](=O)[O-] → NCc1nc(C(=O)O)cc([N+](=O)[O-])n1 + O: -1.072
NCc1nccc(C(=O)O)n1 + C → CN + Cc1nccc(C(=O)O)n1: 0.167
NCc1nccc(C(=O)O)n1 + ClCl → NCc1ncc(Cl)c(C(=O)O)n1 + Cl: -0.979
NCc1nccc(C(=O)O)n1 + CN → CNC(=O)c1ccnc(CN)n1 + O: -0.456
NCc1nccc(C(=O)O)n1 → NCc1ncccn1 + O=C=O: -0.195
NCc1nccc(C(=O)O)n1 + ClCl → NCc1nc(Cl)cc(C(=O)O)n1 + Cl: -1.302
NCc1nccc(C(=O)O)n1 + O[N+](=O)[O-] → NCc1ncc([N+](=O)[O-])c(C(=O)O)n1 + O: -0.766
NCc1nccc(C(F)(F)F)n1 + O[N+](=O)[O-] → NCc1nc([N+](=O)[O-])cc(C(F)(F)F)n1 + O: -1.057
NCc1nccc(C(F)(F)F)n1 + ClCl → NC(Cl)c1nccc(C(F)(F)F)n1 + Cl: -1.439
NCc1nccc(C(F)(F)F)n1 + ClCl → NCc1ncc(Cl)c(C(F)(F)F)n1 + Cl: -1.032
NCc1nccc(C(F)(F)F)n1 + C → CN + Cc1nccc(C(F)(F)F)n1: 0.177
NCc1nccc(C(F)(F)F)n1 + O[N+](=O)[O-] → NCc1ncc([N+](=O)[O-])c(C(F)(F)F)n1 + O: -0.784
NCc1nccc(C(F)(F)F)n1 + ClCl → NCc1nc(Cl)cc(C(F)(F)F)n1 + Cl: -1.311
NCc1nccc(C(N)=O)n1 + O → N + NCc1nccc(C(=O)O)n1: 0.189
NCc1nccc(C(N)=O)n1 + O[N+](=O)[O-] → NCc1ncc([N+](=O)[O-])c(C(N)=O)n1 + O: -0.793
NCc1nccc(C(N)=O)n1 + ClCl → NCc1ncc(Cl)c(C(N)=O)n1 + Cl: -0.962
NCc1nccc(C(N)=O)n1 + ClCl → NC(=O)c1ccnc(C(N)Cl)n1 + Cl: -1.469
NCc1nccc(C(N)=O)n1 + C → CN + Cc1nccc(C(N)=O)n1: 0.174
NCc1nccc(C(N)=O)n1 + O[N+](=O)[O-] → NCc1nc(C(N)=O)cc([N+](=O)[O-])n1 + O: -1.124
NCc1nccc(C(N)=O)n1 + ClCl → NCc1nc(Cl)cc(C(N)=O)n1 + Cl: -1.322
NCc1nccc(C2CC2)n1 + C → CN + Cc1nccc(C2CC2)n1: 0.188
NCc1nccc(C2CC2)n1 + O[N+](=O)[O-] → NCc1nc(C2CC2)cc([N+](=O)[O-])n1 + O: -1.144
NCc1nccc(C2CC2)n1 + ClCl → NCc1nc(Cl)cc(C2CC2)n1 + Cl: -1.279
NCc1nccc(C2CC2)n1 + ClCl → NCc1nccc(C2CC2Cl)n1 + Cl: -1.206
NCc1nccc(C2CC2)n1 + [H][H] → CCCc1ccnc(CN)n1: -1.461
NCc1nccc(C2CC2)n1 + ClCl → NCc1nccc(C2(Cl)CC2)n1 + Cl: -1.204
NCc1nccc(C2CC2)n1 + ClCl → NCc1ncc(Cl)c(C2CC2)n1 + Cl: -1.194
NCc1nccc(C2CC2)n1 + O[N+](=O)[O-] → NCc1ncc([N+](=O)[O-])c(C2CC2)n1 + O: -1.061
NCc1nccc(Cc2ccccc2)n1 + O[N+](=O)[O-] → NCc1nccc(Cc2ccccc2[N+](=O)[O-])n1 + O: -1.288
NCc1nccc(Cc2ccccc2)n1 + ClCl → NCc1nccc(C(Cl)c2ccccc2)n1 + Cl: -1.179
NCc1nccc(Cc2ccccc2)n1 + ClCl → NCc1nccc(Cc2ccccc2Cl)n1 + Cl: -1.300
NCc1nccc(Cc2ccccc2)n1 + ClCl → NCc1nccc(Cc2ccc(Cl)cc2)n1 + Cl: -1.270
NCc1nccc(Cc2ccccc2)n1 + ClCl → NC(Cl)c1nccc(Cc2ccccc2)n1 + Cl: -1.483
NCc1nccc(Cc2ccccc2)n1 + O[N+](=O)[O-] → NCc1nccc(Cc2cccc([N+](=O)[O-])c2)n1 + O: -1.331
NCc1nccc(Cc2ccccc2)n1 + C → CN + Cc1nccc(Cc2ccccc2)n1: 0.188